## Effects of one substituent, calculated (isolated molecules, 298.15 K, from a machine-learned potential, ±2 kJ/mol)

### Bond dissociation enthalpy

{"substituent": "H", "molecule": "ethynylbenzene (C#Cc1ccccc1)", "product": "C#Cc1cc[c]cc1 + [H]", "bond_dissociation_enthalpy_kj_per_mol": 473}
{"substituent": "isopropenyl", "molecule": "C#Cc1cccc(C(=C)C)c1", "product": "C#Cc1cc[c]c(C(=C)C)c1 + [H]", "bond_dissociation_enthalpy_kj_per_mol": 468}
{"substituent": "ethynyl", "molecule": "C#Cc1cccc(C#C)c1", "product": "C#Cc1[c]ccc(C#C)c1 + [H]", "bond_dissociation_enthalpy_kj_per_mol": 478}
{"substituent": "methoxycarbonyl", "molecule": "C#Cc1cccc(C(=O)OC)c1", "product": "C#Cc1cc[c]c(C(=O)OC)c1 + [H]", "bond_dissociation_enthalpy_kj_per_mol": 478}
{"substituent": "methylsulfonyl", "molecule": "C#Cc1cccc(S(C)(=O)=O)c1", "product": "C#Cc1cc[c]c(S(C)(=O)=O)c1 + [H]", "bond_dissociation_enthalpy_kj_per_mol": 480}
{"substituent": "dimethylphosphino", "molecule": "C#Cc1cccc(P(C)C)c1", "product": "C#Cc1cc[c]c(P(C)C)c1 + [H]", "bond_dissociation_enthalpy_kj_per_mol": 469}
{"substituent": "chloro", "molecule": "C#Cc1cccc(Cl)c1", "product": "C#Cc1cc[c]c(Cl)c1 + [H]", "bond_dissociation_enthalpy_kj_per_mol": 480}
{"substituent": "carbamoyl", "molecule": "C#Cc1cccc(C(N)=O)c1", "product": "C#Cc1cc[c]c(C(N)=O)c1 + [H]", "bond_dissociation_enthalpy_kj_per_mol": 466}
{"substituent": "vinyl", "molecule": "C#Cc1cccc(C=C)c1", "product": "C#Cc1cc[c]c(C=C)c1 + [H]", "bond_dissociation_enthalpy_kj_per_mol": 470}
{"substituent": "carboxymethyl", "molecule": "C#Cc1cccc(CC(=O)O)c1", "product": "C#Cc1cc[c]c(CC(=O)O)c1 + [H]", "bond_dissociation_enthalpy_kj_per_mol": 474}
{"substituent": "chloromethyl", "molecule": "C#Cc1cccc(CCl)c1", "product": "C#Cc1cc[c]c(CCl)c1 + [H]", "bond_dissociation_enthalpy_kj_per_mol": 475}
{"substituent": "amino", "molecule": "C#Cc1cccc(N)c1", "product": "C#Cc1cc[c]c(N)c1 + [H]", "bond_dissociation_enthalpy_kj_per_mol": 475}

### Deprotonation enthalpy

{"substituent": "formyl", "molecule": "O=Cc1cccc2cc(CO)[nH]c12", "product": "O=Cc1cccc2cc(CO)[n-]c12", "deprotonation_enthalpy_kj_per_mol": 1416}
{"substituent": "benzyl", "molecule": "OCc1cc2cccc(Cc3ccccc3)c2[nH]1", "product": "OCc1cc2cccc(Cc3ccccc3)c2[n-]1", "deprotonation_enthalpy_kj_per_mol": 1424}
{"substituent": "amino", "molecule": "Nc1cccc2cc(CO)[nH]c12", "product": "Nc1cccc2cc(CO)[n-]c12", "deprotonation_enthalpy_kj_per_mol": 1425}
{"substituent": "methyl", "molecule": "Cc1cccc2cc(CO)[nH]c12", "product": "Cc1cccc2cc(CO)[n-]c12", "deprotonation_enthalpy_kj_per_mol": 1429}
{"substituent": "mercapto", "molecule": "OCc1cc2cccc(S)c2[nH]1", "product": "OCc1cc2cccc(S)c2[n-]1", "deprotonation_enthalpy_kj_per_mol": 1409}
{"substituent": "bromo", "molecule": "OCc1cc2cccc(Br)c2[nH]1", "product": "OCc1cc2cccc(Br)c2[n-]1", "deprotonation_enthalpy_kj_per_mol": 1414}
{"substituent": "cyclopropyl", "molecule": "OCc1cc2cccc(C3CC3)c2[nH]1", "product": "OCc1cc2cccc(C3CC3)c2[n-]1", "deprotonation_enthalpy_kj_per_mol": 1429}
{"substituent": "trifluoromethyl", "molecule": "OCc1cc2cccc(C(F)(F)F)c2[nH]1", "product": "OCc1cc2cccc(C(F)(F)F)c2[n-]1", "deprotonation_enthalpy_kj_per_mol": 1404}
{"substituent": "aminomethyl", "molecule": "NCc1cccc2cc(CO)[nH]c12", "product": "NCc1cccc2cc(CO)[n-]c12", "deprotonation_enthalpy_kj_per_mol": 1425}
{"substituent": "methoxycarbonyl", "molecule": "COC(=O)c1cccc2cc(CO)[nH]c12", "product": "COC(=O)c1cccc2cc(CO)[n-]c12", "deprotonation_enthalpy_kj_per_mol": 1438}
{"substituent": "carbamoyl", "molecule": "NC(=O)c1cccc2cc(CO)[nH]c12", "product": "NC(=O)c1cccc2cc(CO)[n-]c12", "deprotonation_enthalpy_kj_per_mol": 1394}
{"substituent": "phenyl", "molecule": "OCc1cc2cccc(-c3ccccc3)c2[nH]1", "product": "OCc1cc2cccc(-c3ccccc3)c2[n-]1", "deprotonation_enthalpy_kj_per_mol": 1421}

{"substituent": "4-(trifluoromethyl)phenyl", "molecule": "C=CNC(C(=O)O)c1ccc(C(F)(F)F)cc1", "product": "C=C[N-]C(C(=O)O)c1ccc(C(F)(F)F)cc1", "deprotonation_enthalpy_kj_per_mol": 1415}
{"substituent": "hydroxy", "molecule": "C=CNC(O)C(=O)O", "product": "C=C[N-]C(O)C(=O)O", "deprotonation_enthalpy_kj_per_mol": 1445}
{"substituent": "vinyl", "molecule": "C=CNC(C=C)C(=O)O", "product": "C=C[N-]C(C=C)C(=O)O", "deprotonation_enthalpy_kj_per_mol": 1446}
{"substituent": "mercapto", "molecule": "C=CNC(S)C(=O)O", "product": "C=C[N-]C(S)C(=O)O", "deprotonation_enthalpy_kj_per_mol": 1449}
{"substituent": "H", "molecule": "C=CNCC(=O)O", "product": "C=C[N-]CC(=O)O", "deprotonation_enthalpy_kj_per_mol": 1471}
{"substituent": "cyano", "molecule": "C=CNC(C#N)C(=O)O", "product": "C=C[N-]C(C#N)C(=O)O", "deprotonation_enthalpy_kj_per_mol": 1416}
{"substituent": "4-nitrophenyl", "molecule": "C=CNC(C(=O)O)c1ccc([N+](=O)[O-])cc1", "product": "C=C[N-]C(C(=O)O)c1ccc([N+](=O)[O-])cc1", "deprotonation_enthalpy_kj_per_mol": 1403}